Dissociation curves of NCN1CC1 and NC=O, N···H, computed (gas phase, molecules kept rigid in the shapes that they have in contact, zero with the same shapes far apart, ±0.4 kJ/mol):

distance (Å): energy (kJ/mol)
1.55: -15.5
1.75: -41.2
1.95: -46.8
2.15: -43.8
2.35: -37.8
2.65: -28.3
2.95: -20.5
3.45: -11.7
3.95: -6.9
4.95: -2.6
5.95: -1.1
7.95: -0.3